# Isomers, calculated (gas phase, 298.15 K)

## C4H7NO2 (±0.7 kJ/mol)

isomer: ΔH relative to the lowest isomer listed (kJ/mol)
NCC(=O)/C=C/O: 33.6
NCC(=O)/C=C\O: 0.0

## C12H21FN2 (±3 kJ/mol)

CC(C)[C@]1(/N=N/C2CC2)C[C@H](F)C[C@H]1C: 139.2
CCC[C@](C)(c1cn[nH]c1)[C@@H](F)C(C)C: 0.0

## C11H12O2 (±1 kJ/mol)

O=C[C@H]1C[C@@H](c2ccccc2)CO1: 0.1
O=C[C@H]1C[C@H](c2ccccc2)CO1: 0.0

## C10H9N7O3S (±1.3 kJ/mol)

CC(=O)N(/C=N\O)c1cc(CO)n(C#Cc2nnns2)n1: 3.7
CC(=O)N(/C=N/O)c1cc(CO)n(C#Cc2nnns2)n1: 0.0

## C8H13N3OS (±1 kJ/mol)

CC(C)(C/C=N\O)n1ccc(S)n1: 0.5
CC(C)(C/C=N/O)n1ccc(S)n1: 0.0

## C9H15N5O (±1 kJ/mol)

NC[C@H]1C[C@H]1[C@H](O)c1ccnnc1NN: 23.0
NC[C@H]1C[C@@H]1[C@H](O)c1ccnnc1NN: 18.8
NC[C@H]1C[C@@H]1[C@@H](O)c1ccnnc1NN: 16.5
NC[C@H]1C[C@H]1[C@@H](O)c1ccnnc1NN: 0.0